## Enthalpies of isomers, computed (gas phase, 298.15 K)

### C5H5N5OS (±0.5 kcal/mol)

| isomer | enthalpy above the lowest of these (kcal/mol) |
| --- | --- |
| c1nsc(COc2cn[nH]n2)n1 | 0.0 |
| c1c[nH]c(COc2nnns2)n1 | 5.5 |
| c1ncn(COc2csnn2)n1 | 8.3 |
| C#CN(Nc1nnsn1)C(C)=O | 47.2 |

### C9H14O2 (±0.2 kcal/mol)

| isomer | enthalpy above the lowest of these (kcal/mol) |
| --- | --- |
| CC(=O)C[C@H]1C=CCC[C@H]1O | 0.0 |
| CC(=O)C[C@H]1C=CCC[C@@H]1O | 0.5 |